Computed acidities (isolated molecules, 298.15 K, ±0.5 kcal/mol):

N#CCC1C=CC=C1

| ion formed | atom | deprotonation enthalpy (kcal/mol) |
| --- | --- | --- |
| N#C[CH-]C1C=CC=C1 | C | 370.7 |

NC(=O)C1C=CC=C1

| ion formed | atom | deprotonation enthalpy (kcal/mol) |
| --- | --- | --- |
| NC(=O)[c-]1cccc1 | C | 335.6 |
| [NH-]C(=O)C1C=CC=C1 | N | 357.3 |

O=C(O)CC1C=CC=C1

| ion formed | atom | deprotonation enthalpy (kcal/mol) |
| --- | --- | --- |
| O=C([O-])CC1C=CC=C1 | O | 342.0 |
| O=C(O)[CH-]C1C=CC=C1 | C | 364.5 |

OB(O)C1C=CC=C1

| ion formed | atom | deprotonation enthalpy (kcal/mol) |
| --- | --- | --- |
| [O-]B(O)C1C=CC=C1 | O | 353.6 |